**Computed electron affinities of radicals (gas phase, 298.15 K, from a machine-learned potential, ±0.6 kcal/mol)**

radical	anion	electron affinity (kcal/mol)
[CH2]C(=O)CC(N)(O)CN(C)C	[CH2-]C(=O)CC(N)(O)CN(C)C	57.1
CC(=O)[CH]C(N)(O)CN(C)C	CC(=O)[CH-]C(N)(O)CN(C)C	55.4
CC(=O)CC([NH])(O)CN(C)C	CC(=O)CC([NH-])(O)CN(C)C	40.6
CC(=O)CC(N)([O])CN(C)C	CC(=O)CC(N)([O-])CN(C)C	61.2
[CH2]C(=O)CCC(N)(O)c1ccc(F)cc1	[CH2-]C(=O)CCC(N)(O)c1ccc(F)cc1	60.9
CC(=O)[CH]CC(N)(O)c1ccc(F)cc1	CC(=O)[CH-]CC(N)(O)c1ccc(F)cc1	58.5
CC(=O)CCC([NH])(O)c1ccc(F)cc1	CC(=O)CCC([NH-])(O)c1ccc(F)cc1	44.6
CC(=O)CCC(N)([O])c1ccc(F)cc1	CC(=O)CCC(N)([O-])c1ccc(F)cc1	64.1
[CH2]C(=O)NC(N)(O)Cc1cccs1	[CH2-]C(=O)NC(N)(O)Cc1cccs1	49.0
CC(=O)[N]C(N)(O)Cc1cccs1	CC(=O)[N-]C(N)(O)Cc1cccs1	77.4
CC(=O)NC([NH])(O)Cc1cccs1	CC(=O)NC([NH-])(O)Cc1cccs1	48.1
CC(=O)NC(N)([O])Cc1cccs1	CC(=O)NC(N)([O-])Cc1cccs1	72.5